Distorted molecules, calculated positions (Å) and forces (kcal/mol/Å, ±0.2). Atoms in the order of the SMILES, hydrogens last

## CP(C)[C@@H]1C(=O)OC[C@@H]1C=O

Energy above the relaxed shape: 7.3 kcal/mol

atom x y z Fx Fy Fz
C1 0.161 -2.280 -1.505 -0.6 1.0 -0.4
P2 -0.488 -1.367 -0.058 1.3 -0.4 0.5
C3 1.013 -1.333 0.998 -0.5 -0.3 -0.2
C4 -0.504 0.372 -0.759 4.6 7.7 4.9
C5 0.875 0.853 -1.148 31.5 24.5 11.5
O6 1.542 0.496 -2.077 -7.5 10.9 19.2
O7 1.365 1.854 -0.161 -16.6 -63.0 -74.3
C8 0.344 2.008 0.772 -3.2 18.0 28.7
C9 -0.972 1.442 0.241 4.3 -0.6 -2.6
C10 -1.890 0.934 1.327 0.6 0.2 0.9
O11 -1.614 0.959 2.502 -0.7 -0.3 -0.4
H12 0.320 -3.314 -1.204 0.3 -0.5 0.2
H13 1.090 -1.856 -1.880 0.4 -0.3 0.0
H14 -0.581 -2.274 -2.303 0.0 -0.1 0.1
H15 1.228 -2.362 1.287 0.0 -0.2 0.0
H16 1.887 -0.926 0.488 0.1 0.1 0.1
H17 0.819 -0.770 1.909 0.0 0.3 0.1
H18 -1.128 0.317 -1.649 1.7 0.6 -0.7
H19 0.309 3.079 0.946 -9.3 1.6 8.4
H20 0.650 1.507 1.687 -5.9 0.5 4.2
H21 -1.523 2.212 -0.305 -0.2 0.1 -0.3
H22 -2.861 0.543 0.983 -0.2 0.1 -0.1

## C=C(CO/C=C\N)B(O)O

Energy above the relaxed shape: 28.1 kcal/mol

atom x y z Fx Fy Fz
C1 0.999 -0.611 -2.443 39.9 -181.6 -240.9
C2 0.851 0.084 -1.504 -53.6 232.6 312.1
C3 1.330 -0.264 -0.026 -1.8 -13.8 -31.0
O4 0.358 -0.059 1.008 0.9 2.3 -11.7
C5 -0.727 -0.908 0.914 -1.0 -0.1 0.1
C6 -1.461 -1.150 2.002 0.0 0.0 -0.3
N7 -1.230 -0.562 3.245 -0.7 -0.5 0.3
B8 0.125 1.577 -1.505 9.3 -27.3 -18.6
O9 -0.064 2.101 -2.748 -1.5 3.5 1.8
O10 -0.305 2.273 -0.418 5.5 -7.7 -2.6
H11 0.683 -0.287 -3.426 0.5 -4.2 -4.2
H12 1.459 -1.590 -2.363 1.7 -3.8 -5.1
H13 1.632 -1.315 -0.039 1.8 -1.9 5.1
H14 2.184 0.338 0.281 -2.3 2.1 -5.2
H15 -0.968 -1.298 -0.063 0.1 -0.1 -0.2
H16 -2.339 -1.772 1.913 0.3 0.1 0.1
H17 -0.296 -0.194 3.338 0.4 0.0 0.1
H18 -1.476 -1.147 4.026 0.3 0.4 -0.3
H19 -0.538 2.934 -2.705 0.2 1.1 -0.9
H20 -0.196 1.757 0.389 -0.1 -1.0 1.5

## C=CO[C@@H](/C=C\c1ccncc1)OC(F)(F)F

Energy above the relaxed shape: 52.3 kcal/mol

atom x y z Fx Fy Fz
C1 0.142 -1.538 -3.640 87.4 -35.8 -257.7
C2 -0.183 -1.378 -2.492 -99.9 47.3 262.6
O3 -0.582 -0.049 -2.030 15.1 -38.2 -4.0
C4 -1.133 -0.051 -0.752 17.3 67.6 4.8
C5 -1.222 1.436 -0.282 53.6 -33.2 4.4
C6 -0.303 1.978 0.565 -76.2 9.2 -59.2
C7 0.820 1.416 1.134 81.8 -91.4 -0.1
C8 1.123 1.575 2.451 -3.4 37.7 58.8
C9 2.187 0.962 3.052 67.9 -29.3 21.1
N10 3.099 0.119 2.444 -26.4 37.7 34.4
C11 2.836 -0.007 1.179 21.9 -62.6 -68.6
C12 1.743 0.484 0.518 -62.0 40.6 -72.2
O13 -2.465 -0.470 -0.848 -10.8 -12.9 5.8
C14 -2.884 -1.267 0.155 116.5 -11.4 -22.3
F15 -2.123 -2.420 0.165 -1.0 4.5 3.2
F16 -4.033 -1.606 -0.098 -114.9 -22.5 -2.8
F17 -2.702 -0.751 1.345 -11.0 13.4 19.9
H18 0.285 -0.738 -4.467 -11.9 -30.0 43.2
H19 0.430 -2.561 -3.963 -6.2 20.1 5.4
H20 -0.371 -2.166 -1.650 14.9 31.9 -43.2
H21 -0.520 -0.622 -0.038 -11.3 -4.2 -6.0
H22 -1.976 2.031 -0.748 -11.4 4.0 0.6
H23 -0.479 2.980 0.829 -6.1 29.3 9.3
H24 0.589 2.260 3.124 -3.4 -5.9 -13.2
H25 2.535 1.151 4.082 -22.8 2.5 -10.3
H26 3.470 -0.703 0.524 -12.6 24.5 30.3
H27 1.567 0.275 -0.627 15.0 7.2 55.6

## COC(=O)C(=C=O)CCC#N

Energy above the relaxed shape: 56.4 kcal/mol

atom x y z Fx Fy Fz
C1 1.050 -1.078 2.844 -129.7 40.9 -55.1
O2 1.247 -0.914 1.448 -39.3 7.9 -33.8
C3 0.001 -0.661 0.711 148.2 -13.9 29.2
O4 -1.013 -0.633 1.261 -82.7 2.1 21.7
C5 0.382 -0.422 -0.660 -198.6 7.6 30.6
C6 1.537 -0.307 -1.046 263.7 -5.7 -89.7
O7 2.671 -0.337 -1.477 -103.3 11.2 38.7
C8 -0.836 -0.126 -1.562 13.7 -77.0 -21.0
C9 -1.516 1.129 -1.367 -64.3 48.0 8.2
C10 -0.668 2.221 -1.650 189.2 183.4 -83.4
N11 0.236 3.066 -2.013 -159.0 -145.3 65.8
H12 0.437 -1.939 3.024 -5.2 -7.3 8.7
H13 1.908 -1.096 3.266 137.3 -19.0 57.8
H14 0.600 -0.154 3.266 -8.1 -14.9 -6.7
H15 -1.602 -0.901 -1.349 15.9 1.6 -3.5
H16 -0.554 -0.227 -2.615 1.1 -2.5 4.7
H17 -1.808 1.272 -0.338 -9.1 -5.8 10.7
H18 -2.472 1.259 -1.988 30.2 -11.5 17.2